One bond to hydrogen stretched or pressed, computed positions (Å) and forces (eV/Å, ±0.009). Atoms in the order of the SMILES, hydrogens last

molecule,bond,relaxed length (Å),length (Å),"force on H, away from its neighbour (eV/Å)",energy above the relaxed shape (eV)
O=CC[C@@H](S)Cc1cccs1,S5–H16,1.336,1.737,-3.957,1.124

O=CC[C@@H](S)Cc1cccs1

Positions:
O1 1.799 -0.097 -3.122
C2 0.618 0.005 -2.884
C3 0.048 0.456 -1.570
C4 1.084 0.869 -0.540
S5 1.926 2.420 -0.991
C6 0.450 1.101 0.837
C7 -0.248 -0.109 1.369
C8 -1.591 -0.300 1.543
C9 -1.914 -1.597 2.034
C10 -0.807 -2.370 2.220
S11 0.626 -1.528 1.805
H12 -0.128 -0.258 -3.653
H13 -0.554 -0.377 -1.189
H14 -0.652 1.273 -1.766
H15 1.845 0.093 -0.462
H16 2.724 1.788 -2.399
H17 -0.278 1.912 0.766
H18 1.230 1.429 1.526
H19 -2.321 0.467 1.330
H20 -2.918 -1.936 2.240
H21 -0.753 -3.383 2.582

Forces:
O1 -0.027 -0.086 -0.075
C2 -0.009 -0.001 0.043
C3 0.062 0.005 -0.009
C4 0.061 -0.048 -0.142
S5 1.771 -1.293 -3.040
C6 0.043 0.094 0.018
C7 -0.025 -0.029 0.002
C8 0.009 -0.004 0.002
C9 0.002 0.009 0.003
C10 0.012 -0.018 0.007
S11 0.006 -0.005 -0.012
H12 0.002 0.002 -0.014
H13 -0.012 -0.025 -0.004
H14 -0.017 0.008 -0.005
H15 -0.012 -0.007 0.008
H16 -1.833 1.377 3.226
H17 -0.008 0.003 0.004
H18 -0.011 -0.004 -0.005
H19 -0.004 0.007 -0.003
H20 -0.006 0.000 0.001
H21 -0.002 0.015 -0.006